**Computed proton affinities (isolated molecules, 298.15 K, ±0.5 kcal/mol)**

**NC(=O)C=CC1CC1N**

ion formed: atom; proton affinity (kcal/mol)
NC(=O)C=CC1CC1[NH3+]: N; 227.6

**NC=CC1CC1Cl**

[NH3+]C=CC1CC1Cl: N; 208.9

**O=C(O)C=CC1CC1**

OC(=[OH+])C=CC1CC1: O; 202.2